Reaction thermochemistry (calculated, isolated molecules, 298.15 K, ±3 kJ/mol):

{"reaction": "N#Cc1ccc(-c2ccccc2)s1 + O = NC(=O)c1ccc(-c2ccccc2)s1", "type": "addition of water to the C≡N bond", "reaction_enthalpy_kj_per_mol": -79.5, "gibbs_energy_of_reaction_kj_per_mol": -32.6}